Heats of reaction, computed (isolated molecules, 298.15 K, machine-learned potential, ±0.8 kcal/mol):

reaction: ΔH (kcal/mol)
NCc1ccc2c(C(F)(F)F)c[nH]c2c1 + ClCl (chlorine) -> NCc1ccc2c(C(F)(F)F)c[nH]c2c1Cl + Cl (hydrogen chloride): -30.2
NCc1ccc2c(C(F)(F)F)c[nH]c2c1 + ClCl (chlorine) -> NCc1ccc2c(C(F)(F)F)c(Cl)[nH]c2c1 + Cl (hydrogen chloride): -24.9
NCc1ccc2c(C(F)(F)F)c[nH]c2c1 + C (methane) -> CN (methylamine) + Cc1ccc2c(C(F)(F)F)c[nH]c2c1: 4.4
NCc1ccc2c(C(F)(F)F)c[nH]c2c1 + C (methane) -> Cc1c[nH]c2cc(CN)ccc12 + FC(F)F (fluoroform): 7.0
CC(=O)Oc1ccc2cccc(O)c2c1 + ClCl (chlorine) -> CC(=O)Oc1ccc2c(Cl)ccc(O)c2c1 + Cl (hydrogen chloride): -28.7
CC(=O)Oc1ccc2cccc(O)c2c1 + O[N+](=O)[O-] (nitric acid) -> CC(=O)Oc1ccc2c([N+](=O)[O-])ccc(O)c2c1 + O (water): -27.4
CC(=O)Oc1ccc2cccc(O)c2c1 + C (methane) -> CC (ethane) + O=COc1ccc2cccc(O)c2c1: 10.2
CC(=O)Oc1ccc2cccc(O)c2c1 + ClCl (chlorine) -> O=C(CCl)Oc1ccc2cccc(O)c2c1 + Cl (hydrogen chloride): -22.8
CCCC(Br)c1ccc(C#N)cc1 + ClCl (chlorine) -> CCCC(Cl)(Br)c1ccc(C#N)cc1 + Cl (hydrogen chloride): -25.1
CCCC(Br)c1ccc(C#N)cc1 + N (ammonia) -> CCCC(N)c1ccc(C#N)cc1 + Br (hydrogen bromide): 3.9
CCCC(Br)c1ccc(C#N)cc1 + C (methane) -> CC (ethane) + CCC(Br)c1ccc(C#N)cc1: 2.8
CCCC(Br)c1ccc(C#N)cc1 + ClCl (chlorine) -> CCC(Cl)C(Br)c1ccc(C#N)cc1 + Cl (hydrogen chloride): -29.5
COCCOC(C)=N + ClCl (chlorine) -> COCC(Cl)OC(C)=N + Cl (hydrogen chloride): -30.7
COCCOC(C)=N + C (methane) -> CC (ethane) + COCCOC=N: 8.6
COCCOC(C)=N + ClCl (chlorine) -> CC(=N)OCCOCCl + Cl (hydrogen chloride): -32.7
COCCOC(C)=N + [H][H] (hydrogen) -> COCCOC(C)N: -13.0
O=C=NCC(F)(F)F + C (methane) -> CCN=C=O + FC(F)F (fluoroform): 5.2
O=C=NCC(F)(F)F + ClCl (chlorine) -> O=C=NC(Cl)C(F)(F)F + Cl (hydrogen chloride): -24.6
O=C=NCC(F)(F)F + C (methane) -> CC(F)(F)F + CN=C=O: -1.3
CC(C)(C)COC(=O)C(N)C(N)=O + C (methane) -> CC (ethane) + CC(C)COC(=O)C(N)C(N)=O: 5.7
CC(C)(C)COC(=O)C(N)C(N)=O + ClCl (chlorine) -> CC(C)(C)COC(=O)C(N)(Cl)C(N)=O + Cl (hydrogen chloride): -29.8
CC(C)(C)COC(=O)C(N)C(N)=O + C (methane) -> CC(N)C(=O)OCC(C)(C)C + NC=O (formamide): 8.9
CC(C)(C)COC(=O)C(N)C(N)=O + O (water) -> CC(C)(C)CO + NC(=O)C(N)C(=O)O: 1.9